Calculated acidities (gas phase, 298.15 K, from a machine-learned potential, ±0.5 kcal/mol)

C=Cc1nccc(N)n1

| ion formed | atom | deprotonation enthalpy (kcal/mol) |
| --- | --- | --- |
| C=Cc1nccc([NH-])n1 | N | 351.8 |

CC(=O)c1ncccn1

| ion formed | atom | deprotonation enthalpy (kcal/mol) |
| --- | --- | --- |
| [CH2-]C(=O)c1ncccn1 | C | 363.5 |

CCc1nccc(N)n1

| ion formed | atom | deprotonation enthalpy (kcal/mol) |
| --- | --- | --- |
| CCc1nccc([NH-])n1 | N | 353.3 |